**Calculated bond strengths (gas phase, 298.15 K, from a machine-learned potential, ±0.5 kcal/mol)**

CCCCC(C)O:

bond: radicals formed | bond dissociation enthalpy (kcal/mol)
C-C: [CH2]CCC + C[CH]O | 86.0
C-C: CCCC[CH]O + [CH3] (methyl radical) | 87.1
C-C: [CH2]C (ethyl radical) + [CH2]CC(C)O | 87.7
C-C: [CH2]CC + [CH2]C(C)O | 89.5
C-C: [CH3] (methyl radical) + [CH2]CCC(C)O | 89.7
C-H: CCCC[C](C)O + [H] (hydrogen atom) | 94.3
C-O: C[CH]CCCC + [OH] (hydroxyl radical) | 95.5
C-H: CC[CH]CC(C)O + [H] (hydrogen atom) | 98.0
C-H: C[CH]CCC(C)O + [H] (hydrogen atom) | 98.7
C-H: CCC[CH]C(C)O + [H] (hydrogen atom) | 99.5
C-H: [CH2]CCCC(C)O + [H] (hydrogen atom) | 101.4
C-H: [CH2]C(O)CCCC + [H] (hydrogen atom) | 102.5
O-H: CCCCC(C)[O] + [H] (hydrogen atom) | 106.0

CC(=O)CC=NCN(C)C:

C-N: CC(=O)CC=[N] + [CH2]N(C)C | 69.2
C-N: [CH2]N=CCC(C)=O + C[N]C | 69.6
C-C: C[C]=O (acetyl radical) + [CH2]C=NCN(C)C | 71.9
C-H: CC(=O)CC=N[CH]N(C)C + [H] (hydrogen atom) | 77.4
C-N: C[N]CN=CCC(C)=O + [CH3] (methyl radical) | 80.7
C-C: [CH2]C(C)=O + [CH]=NCN(C)C | 83.4
C-C: [CH3] (methyl radical) + CN(C)CN=CC[C]=O | 84.7
C-H: CC(=O)[CH]C=NCN(C)C + [H] (hydrogen atom) | 84.9
C-H: [CH2]N(C)CN=CCC(C)=O + [H] (hydrogen atom) | 93.3
C-H: CC(=O)C[C]=NCN(C)C + [H] (hydrogen atom) | 96.0
C-H: [CH2]C(=O)CC=NCN(C)C + [H] (hydrogen atom) | 96.3

N#CC(=O)C1CC1:

C-C: N#C[C]=O + [CH]1CC1 | 99.6
C-H: N#CC(=O)[C]1CC1 + [H] (hydrogen atom) | 104.5
C-C: [C]#N + O=[C]C1CC1 | 106.3
C-H: N#CC(=O)C1[CH]C1 + [H] (hydrogen atom) | 109.9

CC(=O)OC1CCN(C(N)=O)C1:

C-N: CC(=O)OC1CC[N]C1 + N[C]=O | 88.7
C-O: CC([O])=O + NC(=O)N1C[CH]CC1 | 89.4
C-H: CC(=O)OC1[CH]N(C(N)=O)CC1 + [H] (hydrogen atom) | 89.9
C-H: CC(=O)OC1C[CH]N(C(N)=O)C1 + [H] (hydrogen atom) | 91.9
C-C: [CH3] (methyl radical) + NC(=O)N1CCC(O[C]=O)C1 | 94.4
C-N: CC(=O)OC1CCN([C]=O)C1 + [NH2] (amino radical) | 96.5
C-H: [CH2]C(=O)OC1CCN(C(N)=O)C1 + [H] (hydrogen atom) | 98.4
C-H: CC(=O)O[C]1CCN(C(N)=O)C1 + [H] (hydrogen atom) | 99.7
C-H: CC(=O)OC1[CH]CN(C(N)=O)C1 + [H] (hydrogen atom) | 99.9
C-O: C[C]=O (acetyl radical) + NC(=O)N1CCC([O])C1 | 100.4
N-H: CC(=O)OC1CCN(C([NH])=O)C1 + [H] (hydrogen atom) | 107.6

COCC(=O)c1cccc(C(C)(C)C)c1:

C-C: COCC(=O)c1cccc([C](C)C)c1 + [CH3] (methyl radical) | 76.2
C-O: C[O] (methoxy radical) + [CH2]C(=O)c1cccc(C(C)(C)C)c1 | 77.9
C-C: [CH2]OC + CC(C)(C)c1cccc([C]=O)c1 | 78.4
C-O: [CH3] (methyl radical) + CC(C)(C)c1cccc(C(=O)C[O])c1 | 83.3
C-H: CO[CH]C(=O)c1cccc(C(C)(C)C)c1 + [H] (hydrogen atom) | 85.1
C-H: [CH2]OCC(=O)c1cccc(C(C)(C)C)c1 + [H] (hydrogen atom) | 96.7
C-C: COC[C]=O + CC(C)(C)c1c[c]ccc1 | 97.3
C-C: COCC(=O)c1c[c]ccc1 + C[C](C)C (tert-butyl radical) | 98.9
C-H: [CH2]C(C)(C)c1cccc(C(=O)COC)c1 + [H] (hydrogen atom) | 102.3
C-H: COCC(=O)c1[c]c(C(C)(C)C)ccc1 + [H] (hydrogen atom) | 110.5
C-H: COCC(=O)c1cc[c]c(C(C)(C)C)c1 + [H] (hydrogen atom) | 111.3
C-H: COCC(=O)c1[c]ccc(C(C)(C)C)c1 + [H] (hydrogen atom) | 112.1
C-H: COCC(=O)c1c[c]cc(C(C)(C)C)c1 + [H] (hydrogen atom) | 112.4

COC(=O)c1cscc1C(F)(F)F:

C-O: [CH3] (methyl radical) + [O]C(=O)c1cscc1C(F)(F)F | 88.7
C-H: [CH2]OC(=O)c1cscc1C(F)(F)F + [H] (hydrogen atom) | 99.6
C-O: C[O] (methoxy radical) + O=[C]c1cscc1C(F)(F)F | 100.2
C-C: CO[C]=O + FC(F)(F)c1[c]csc1 | 108.4
C-C: COC(=O)c1[c]csc1 + F[C](F)F | 110.7
C-H: COC(=O)c1cs[c]c1C(F)(F)F + [H] (hydrogen atom) | 119.2
C-H: COC(=O)c1[c]scc1C(F)(F)F + [H] (hydrogen atom) | 119.4
C-F: COC(=O)c1cscc1[C](F)F + [F] (fluorine atom) | 121.3

CC#CC1(C)OCCO1:

C-C: CC#C[C]1OCCO1 + [CH3] (methyl radical) | 81.0
C-H: [CH2]C#CC1(C)OCCO1 + [H] (hydrogen atom) | 91.1
C-H: CC#CC1(C)O[CH]CO1 + [H] (hydrogen atom) | 95.6
C-H: [CH2]C1(C#CC)OCCO1 + [H] (hydrogen atom) | 105.0
C-C: [C]#CC + C[C]1OCCO1 | 116.8
C-C: [CH3] (methyl radical) + [C]#CC1(C)OCCO1 | 125.7